Calculated isomers (isolated molecules, 298.15 K)

C13H13FO2 (±0.3 kcal/mol)

isomer: enthalpy above the lowest of these (kcal/mol)
- CC(=O)O[C@@H]1C[C@H]1/C=C\c1ccc(F)cc1: 0.3
- CC(=O)O[C@@H]1C[C@H]1/C=C/c1ccc(F)cc1: 0.2
- CC(=O)O[C@@H]1C[C@@H]1/C=C\c1ccc(F)cc1: 0.0
- CC(=O)O[C@@H]1C[C@@H]1/C=C/c1ccc(F)cc1: 0.0

C9H17NO (±0.5 kcal/mol)

- CN(C)[C@@H]1CC[C@@H]2CC[C@@H]2O1: 49.3
- CN[C@@]12CC[C@@H](O)C[C@@H]1CC2: 38.4
- NC[C@@H]1C[C@@H]2[C@H]1CCC[C@@H]2O: 35.9
- CO[C@@H]1CC[C@H]2CCC[C@H]2N1: 25.2
- NC(=O)C1CCCCCCC1: 8.1
- CC(=O)NCC1CCCCC1: 0.0

C16H21F2NO2 (±0.3 kcal/mol)

- CC(=O)c1c(C(F)F)cnc2c1[C@@H](C)[C@@H](C)CC[C@@H](O)C2: 3.7
- CC(=O)c1c(C(F)F)cnc2c1[C@@H](C)[C@H](C)CC[C@H](O)C2: 1.7
- CC(=O)c1c(C(F)F)cnc2c1[C@@H](C)[C@H](C)CC[C@@H](O)C2: 0.3
- CC(=O)c1c(C(F)F)cnc2c1[C@@H](C)[C@@H](C)CC[C@H](O)C2: 0.0

C8H10N2O (±0.2 kcal/mol)

- NC/C=C\C=N/c1ccco1: 6.6
- NC/C=C/C=N\c1ccco1: 3.7
- NC/C=C\C=N\c1ccco1: 2.2
- NC/C=C/C=N/c1ccco1: 0.0